Electron affinities of radicals, computed (gas phase, 298.15 K, from a machine-learned potential, ±2 kJ/mol)

{"radical": "C[C](C(F)(F)F)S(=O)(=O)c1cnc(OC(F)(F)F)[nH]1", "anion": "C[C-](C(F)(F)F)S(=O)(=O)c1cnc(OC(F)(F)F)[nH]1", "electron_affinity_kj_per_mol": 313}
{"radical": "CC(C(F)(F)F)S(=O)(=O)C1=CN=C(OC(F)(F)F)[N]1", "anion": "CC(C(F)(F)F)S(=O)(=O)c1cnc(OC(F)(F)F)[n-]1", "electron_affinity_kj_per_mol": 395}
{"radical": "[C]#Cc1ncccc1C=C", "anion": "[C-]#Cc1ncccc1C=C", "electron_affinity_kj_per_mol": 332}
{"radical": "CC(C)[C]1CNC1=O", "anion": "CC(C)[C-]1CNC1=O", "electron_affinity_kj_per_mol": 152}
{"radical": "CC(C)C1C[N]C1=O", "anion": "CC(C)C1C[N-]C1=O", "electron_affinity_kj_per_mol": 266}
{"radical": "COC(=O)[C]1CC(C=O)CCC1=O", "anion": "COC(=O)[C-]1CC(C=O)CCC1=O", "electron_affinity_kj_per_mol": 268}
{"radical": "COC(=O)C1C[C](C=O)CCC1=O", "anion": "COC(=O)C1C[C-](C=O)CCC1=O", "electron_affinity_kj_per_mol": 210}
{"radical": "COC(=O)C1CC(C=O)C[CH]C1=O", "anion": "COC(=O)C1CC(C=O)C[CH-]C1=O", "electron_affinity_kj_per_mol": 209}
{"radical": "[O]Cc1cccc(C2CC2)c1", "anion": "[O-]Cc1cccc(C2CC2)c1", "electron_affinity_kj_per_mol": 204}
{"radical": "Cc1ccc([CH]C(=O)c2ccco2)cc1", "anion": "Cc1ccc([CH-]C(=O)c2ccco2)cc1", "electron_affinity_kj_per_mol": 212}
{"radical": "CSc1nc2ccc([S])cc2[nH]1", "anion": "CSc1nc2ccc([S-])cc2[nH]1", "electron_affinity_kj_per_mol": 222}
{"radical": "CSC1=Nc2ccc(S)cc2[N]1", "anion": "CSc1nc2ccc(S)cc2[n-]1", "electron_affinity_kj_per_mol": 303}